Computed effects of one substituent (isolated molecules, 298.15 K, machine-learned potential, ±0.03 eV)

Bond dissociation enthalpy:

substituent	molecule	product	bond dissociation enthalpy (eV)
fluoro	O=S(=O)(NCc1ccccc1)c1cccc(F)c1	O=[S](=O)NCc1ccccc1 + Fc1c[c]ccc1	3.689
H	O=S(=O)(NCc1ccccc1)c1ccccc1	O=[S](=O)NCc1ccccc1 + [c]1ccccc1	3.711
chloro	O=S(=O)(NCc1ccccc1)c1cccc(Cl)c1	O=[S](=O)NCc1ccccc1 + Clc1c[c]ccc1	3.715
bromo	O=S(=O)(NCc1ccccc1)c1cccc(Br)c1	O=[S](=O)NCc1ccccc1 + Brc1c[c]ccc1	3.722
mercapto	O=S(=O)(NCc1ccccc1)c1cccc(S)c1	O=[S](=O)NCc1ccccc1 + Sc1c[c]ccc1	3.744
hydroxy	O=S(=O)(NCc1ccccc1)c1cccc(O)c1	O=[S](=O)NCc1ccccc1 + Oc1c[c]ccc1	3.745
amino	Nc1cccc(S(=O)(=O)NCc2ccccc2)c1	Nc1c[c]ccc1 + O=[S](=O)NCc1ccccc1	3.745
methyl	Cc1cccc(S(=O)(=O)NCc2ccccc2)c1	Cc1c[c]ccc1 + O=[S](=O)NCc1ccccc1	3.747

substituent	molecule	product	bond dissociation enthalpy (eV)
vinyl	C=CCNS(=O)(=O)c1cccc(C(=O)OC)c1	C=CC[N]S(=O)(=O)c1cccc(C(=O)OC)c1 + [H]	4.400
hydroxymethyl	COC(=O)c1cccc(S(=O)(=O)NCCO)c1	COC(=O)c1cccc(S(=O)(=O)[N]CCO)c1 + [H]	4.412
aminomethyl	COC(=O)c1cccc(S(=O)(=O)NCCN)c1	COC(=O)c1cccc(S(=O)(=O)[N]CCN)c1 + [H]	4.452
ethynyl	C#CCNS(=O)(=O)c1cccc(C(=O)OC)c1	C#CC[N]S(=O)(=O)c1cccc(C(=O)OC)c1 + [H]	4.463
cyano	COC(=O)c1cccc(S(=O)(=O)NCC#N)c1	COC(=O)c1cccc(S(=O)(=O)[N]CC#N)c1 + [H]	4.476
dimethylamino	COC(=O)c1cccc(S(=O)(=O)NCN(C)C)c1	COC(=O)c1cccc(S(=O)(=O)[N]CN(C)C)c1 + [H]	4.484
methoxy	COCNS(=O)(=O)c1cccc(C(=O)OC)c1	COC[N]S(=O)(=O)c1cccc(C(=O)OC)c1 + [H]	4.492
formyl	COC(=O)c1cccc(S(=O)(=O)NCC=O)c1	COC(=O)c1cccc(S(=O)(=O)[N]CC=O)c1 + [H]	4.546
carboxy	COC(=O)c1cccc(S(=O)(=O)NCC(=O)O)c1	COC(=O)c1cccc(S(=O)(=O)[N]CC(=O)O)c1 + [H]	4.553
chloro	COC(=O)c1cccc(S(=O)(=O)NCCl)c1	COC(=O)c1cccc(S(=O)(=O)[N]CCl)c1 + [H]	4.564
acetyl	COC(=O)c1cccc(S(=O)(=O)NCC(C)=O)c1	COC(=O)c1cccc(S(=O)(=O)[N]CC(C)=O)c1 + [H]	4.598
nitro	COC(=O)c1cccc(S(=O)(=O)NC[N+](=O)[O-])c1	COC(=O)c1cccc(S(=O)(=O)[N]C[N+](=O)[O-])c1 + [H]	4.656

Proton affinity:

substituent	molecule	product	proton affinity (eV)
nitro	NC(=O)c1ccc2nc([N+](=O)[O-])[nH]c2c1	NC(=O)c1ccc2[nH+]c([N+](=O)[O-])[nH]c2c1	9.100
carbamoyl	NC(=O)c1ccc2nc(C(N)=O)[nH]c2c1	NC(=O)c1ccc2[nH+]c(C(N)=O)[nH]c2c1	9.379
chloro	NC(=O)c1ccc2nc(Cl)[nH]c2c1	NC(=O)c1ccc2[nH+]c(Cl)[nH]c2c1	9.508
acetyl	CC(=O)c1nc2ccc(C(N)=O)cc2[nH]1	CC(=O)c1[nH]c2cc(C(N)=O)ccc2[nH+]1	9.516
acetamido	CC(=O)Nc1nc2ccc(C(N)=O)cc2[nH]1	CC(=O)Nc1[nH]c2cc(C(N)=O)ccc2[nH+]1	9.795
vinyl	C=Cc1nc2ccc(C(N)=O)cc2[nH]1	C=Cc1[nH]c2cc(C(N)=O)ccc2[nH+]1	9.876
hydroxymethyl	NC(=O)c1ccc2nc(CO)[nH]c2c1	NC(=O)c1ccc2[nH+]c(CO)[nH]c2c1	9.900
methyl	Cc1nc2ccc(C(N)=O)cc2[nH]1	Cc1[nH]c2cc(C(N)=O)ccc2[nH+]1	9.915
cyclopropyl	NC(=O)c1ccc2nc(C3CC3)[nH]c2c1	NC(=O)c1ccc2[nH+]c(C3CC3)[nH]c2c1	9.973
aminomethyl	NCc1nc2ccc(C(N)=O)cc2[nH]1	NCc1[nH]c2cc(C(N)=O)ccc2[nH+]1	10.025
isopropyl	CC(C)c1nc2ccc(C(N)=O)cc2[nH]1	CC(C)c1[nH]c2cc(C(N)=O)ccc2[nH+]1	10.026
tert-butyl	CC(C)(C)c1nc2ccc(C(N)=O)cc2[nH]1	CC(C)(C)c1[nH]c2cc(C(N)=O)ccc2[nH+]1	10.062